# Computed conformers (isolated molecules, atoms numbered as in the SMILES, hydrogens last, ±0.004 eV)

## CC#C/C=C/C=N\CC

conformer: shape, ΔE (eV)
- 1: C4-C5-C6-N7 179°; C6-N7-C8-C9 91°, 0.000
- 2: C4-C5-C6-N7 180°; C6-N7-C8-C9 -179°, 0.002
- 3: C4-C5-C6-N7 -37°; C6-N7-C8-C9 -148°, 0.155
- 4: C4-C5-C6-N7 44°; C6-N7-C8-C9 -108°, 0.165

## CC(=O)N[C@H](C)Cl

- 1: C1-C2-N4-C5 -173°; C2-N4-C5-C6 -152°, 0.000
- 2: C1-C2-N4-C5 15°; C2-N4-C5-C6 -165°, 0.041
- 3: C1-C2-N4-C5 168°; C2-N4-C5-C6 54°, 0.120
- 4: C1-C2-N4-C5 -15°; C2-N4-C5-C6 63°, 0.201

15
CC(=O)N[C@H](C)Cl conformer 1, 0.000 eV
C -0.70 -1.53 1.89
C 0.04 -0.35 1.33
O 0.65 0.44 2.02
N -0.08 -0.18 -0.03
C 0.67 0.80 -0.72
C -0.03 1.28 -1.97
Cl 2.31 0.15 -1.20
H -1.76 -1.29 1.96
H -0.32 -1.75 2.88
H -0.60 -2.41 1.25
H -0.44 -0.95 -0.57
H 0.90 1.60 -0.02
H -0.98 1.74 -1.69
H 0.58 2.02 -2.48
H -0.22 0.45 -2.65

15
CC(=O)N[C@H](C)Cl conformer 2, 0.041 eV
C -1.47 0.03 -1.58
C 0.01 -0.27 -1.61
O 0.60 -0.59 -2.62
N 0.70 -0.13 -0.42
C 0.11 -0.03 0.86
C 1.11 0.46 1.88
Cl -0.54 -1.64 1.45
H -1.65 1.05 -1.23
H -1.98 -0.65 -0.90
H -1.85 -0.09 -2.58
H 1.64 -0.48 -0.47
H -0.77 0.60 0.82
H 1.45 1.46 1.60
H 1.97 -0.21 1.92
H 0.66 0.50 2.87

15
CC(=O)N[C@H](C)Cl conformer 3, 0.120 eV
C -0.96 2.24 0.29
C -0.75 0.78 -0.02
O -1.61 0.09 -0.53
N 0.50 0.29 0.32
C 0.84 -1.09 0.34
C 0.57 -1.84 -0.95
Cl 0.02 -1.95 1.71
H -1.48 2.70 -0.54
H -1.59 2.31 1.17
H -0.03 2.78 0.48
H 1.04 0.88 0.93
H 1.89 -1.15 0.59
H 0.98 -2.84 -0.87
H 1.06 -1.31 -1.77
H -0.49 -1.89 -1.15

15
CC(=O)N[C@H](C)Cl conformer 4, 0.201 eV
C -1.55 -0.55 -0.68
C -0.29 -0.43 -1.48
O -0.23 -0.76 -2.65
N 0.86 0.03 -0.86
C 1.00 0.71 0.39
C 0.57 -0.05 1.62
Cl 0.15 2.34 0.39
H -2.36 -0.76 -1.37
H -1.47 -1.37 0.03
H -1.76 0.36 -0.13
H 1.58 0.21 -1.53
H 2.05 0.98 0.47
H 1.07 -1.02 1.62
H -0.50 -0.19 1.67
H 0.88 0.50 2.51

## CP(C)CNC(=O)COc1ccccc1

- 1: C1-P2-C4-N5 -45°; P2-C4-N5-C6 -102°; C4-N5-C6-O7 -1°; N5-C6-C8-O9 -20°; C6-C8-O9-C10 -74°, 0.000
- 2: C1-P2-C4-N5 177°; P2-C4-N5-C6 -127°; C4-N5-C6-O7 -4°; N5-C6-C8-O9 -25°; C6-C8-O9-C10 -75°, 0.057
- 3: C1-P2-C4-N5 -51°; P2-C4-N5-C6 -101°; C4-N5-C6-O7 -3°; N5-C6-C8-O9 -3°; C6-C8-O9-C10 -179°, 0.058
- 4: C1-P2-C4-N5 177°; P2-C4-N5-C6 -141°; C4-N5-C6-O7 -6°; N5-C6-C8-O9 -27°; C6-C8-O9-C10 -71°, 0.059